Geometry (calculated, isolated molecules, Å, at the energy minimum)

17
C4H9NO2S
H -0.856 0.013 1.042
N 1.818 -0.754 1.798
H -0.453 0.980 -1.830
C 2.067 0.205 0.676
H -2.111 -0.812 -2.399
H -1.367 1.575 0.412
O 0.961 -1.607 1.602
H 1.980 -0.369 -0.241
C -0.634 0.775 0.296
C -0.694 0.199 -1.108
S 0.928 1.581 0.732
O 2.454 -0.608 2.826
H -2.307 -1.181 -0.687
H 0.059 -0.584 -1.216
H 3.067 0.601 0.815
C -2.069 -0.389 -1.397
H -2.843 0.374 -1.320
SMILES: CCCSC[N+](=O)[O-]

27
C10H10N2O5
N -1.847 0.368 0.903
C 0.997 -1.978 -1.194
H -2.383 0.453 1.757
H 3.293 0.485 -1.641
H -1.934 0.940 -1.112
C -2.358 1.166 -0.141
H -4.252 1.624 0.854
C -0.143 0.136 2.584
O 2.703 -3.093 -2.974
C 1.579 0.608 -0.330
H 0.797 -2.976 -1.549
H 1.272 -0.081 3.778
H -4.256 1.936 -0.954
O 3.957 -1.329 -3.039
H 1.799 1.611 0.008
C -0.444 0.617 1.175
C 0.454 -0.053 0.157
N 2.991 -1.956 -2.632
C 0.165 -1.345 -0.282
C 2.420 -0.010 -1.246
H -0.211 1.691 1.182
C 2.111 -1.295 -1.659
O -2.508 2.581 0.089
O -0.974 -0.222 3.375
O 1.167 0.202 2.861
H -0.720 -1.842 0.087
C -3.679 1.762 -0.056
SMILES: O=C(O)[C@H](N[C@H]1CO1)c1ccc([N+](=O)[O-])cc1

27
C10H10N2O5
O -0.801 -1.071 -3.073
O 2.606 -0.070 0.031
H 4.407 0.729 -0.799
C -1.075 -0.046 -2.508
O -2.258 0.575 -2.618
O -1.937 -0.040 4.566
H 3.688 -0.698 -1.698
H 2.133 1.831 -0.770
H -2.807 0.029 -3.196
C 3.525 0.157 -1.053
C -1.322 0.824 2.078
H -1.670 1.542 2.803
C -0.757 -1.477 1.544
H 1.306 -0.588 -2.240
C -0.416 -1.089 0.259
C -0.528 0.246 -0.130
H -0.330 1.741 -1.636
C -0.151 0.669 -1.543
O -1.483 -2.100 4.074
N -1.568 -0.914 3.795
H -0.056 -1.827 -0.445
H -1.069 2.229 0.482
C -1.204 -0.509 2.431
H -0.679 -2.503 1.868
C -0.981 1.194 0.783
C 2.218 0.791 -1.059
N 1.211 0.376 -1.949
SMILES: O=C(O)[C@H](N[C@@H]1CO1)c1ccc([N+](=O)[O-])cc1

22
C5H14S2Si
H -0.122 -5.025 -0.360
H 0.688 -4.531 -2.576
S 1.390 -0.344 1.311
C -0.645 2.168 1.935
H 1.044 -1.761 -1.523
H -0.195 3.476 -0.466
H -1.889 3.000 -0.371
H 1.627 1.822 0.464
Si -0.015 -3.985 -1.399
C 0.877 1.050 0.265
H -1.366 -3.548 -1.796
C -0.877 2.625 -0.521
C -0.524 1.584 0.535
H -1.663 2.509 2.122
C 0.968 -2.521 -0.744
H 0.985 0.747 -0.777
H -1.217 0.744 0.441
H -0.387 1.432 2.695
S 0.144 -1.834 0.710
H -0.817 2.209 -1.527
H 0.022 3.025 2.050
H 1.972 -2.844 -0.471
SMILES: CC(C)CSSC[SiH3]